**Conformers (computed, gas phase, atoms numbered as in the SMILES, hydrogens last, from a machine-learned potential, ±0.004 eV)**

**OC/C=C/[C@@H]1C[C@H]1F**

conformer	shape	relative energy (eV)
1	H9-O1-C2-C3 -56°; O1-C2-C3-C4 121°; C3-C4-C5-C6 -12°	0.000
2	H9-O1-C2-C3 -171°; O1-C2-C3-C4 -123°; C3-C4-C5-C6 -17°	0.043
3	H9-O1-C2-C3 -63°; O1-C2-C3-C4 -5°; C3-C4-C5-C6 97°	0.055
4	H9-O1-C2-C3 -178°; O1-C2-C3-C4 0°; C3-C4-C5-C6 97°	0.071

**OC/C=C/[C@@H]1C[C@H]1S**

conformer	shape	relative energy (eV)
1	H9-O1-C2-C3 -56°; O1-C2-C3-C4 121°; C3-C4-C5-C6 -17°; C6-C7-S8-H18 -74°	0.000
2	H9-O1-C2-C3 55°; O1-C2-C3-C4 -120°; C3-C4-C5-C6 89°; C6-C7-S8-H18 144°	0.014
3	H9-O1-C2-C3 55°; O1-C2-C3-C4 -120°; C3-C4-C5-C6 90°; C6-C7-S8-H18 -75°	0.014
4	H9-O1-C2-C3 -56°; O1-C2-C3-C4 120°; C3-C4-C5-C6 93°; C6-C7-S8-H18 -74°	0.016
5	H9-O1-C2-C3 -63°; O1-C2-C3-C4 -5°; C3-C4-C5-C6 26°; C6-C7-S8-H18 -71°	0.052